Conformers (calculated, isolated molecules, atoms numbered as in the SMILES, hydrogens last, from a machine-learned potential, ±0.1 kcal/mol)

**O=C(O)[C@H]1CC[C@@H]2CCCN[C@]21[C@H](O)N1CCCSCC1**

conformer	shape	ΔE (kcal/mol)
1	O1-C2-O3-H22 -4°; O1-C2-C4-C5 -24°; N11-C12-C13-O14 159°; C12-C13-O14-H37 164°; C12-C13-N15-C16 67°; C6 on C7 equatorial; C13 on C12 axial; C4 on C12 equatorial	0.00
2	O1-C2-O3-H22 175°; O1-C2-C4-C5 57°; N11-C12-C13-O14 160°; C12-C13-O14-H37 165°; C12-C13-N15-C16 68°; C6 on C7 equatorial; C13 on C12 axial; C4 on C12 equatorial; hydrogen bond O3-H···N11 1.67 Å	0.66
3	O1-C2-O3-H22 3°; O1-C2-C4-C5 150°; N11-C12-C13-O14 161°; C12-C13-O14-H37 167°; C12-C13-N15-C16 66°; C6 on C7 equatorial; C13 on C12 axial; C4 on C12 equatorial	0.69
4	O1-C2-O3-H22 -1°; O1-C2-C4-C5 -50°; N11-C12-C13-O14 161°; C12-C13-O14-H37 -85°; C12-C13-N15-C16 -169°; C6 on C7 equatorial; C13 on C12 axial; C4 on C12 equatorial	2.68
5	O1-C2-O3-H22 0°; O1-C2-C4-C5 -23°; N11-C12-C13-O14 48°; C12-C13-O14-H37 -49°; C12-C13-N15-C16 83°; hydrogen bond O14-H···N11 2.17 Å	2.94

**CN(CC(C)(C)C)C(=O)CCc1ccccc1**

conformer	shape	ΔE (kcal/mol)
1	C1-N2-C3-C4 89°; N2-C3-C4-C5 180°; C1-N2-C8-O9 174°; N2-C8-C10-C11 -153°; C8-C10-C11-C12 71°	0.00
2	C1-N2-C3-C4 -86°; N2-C3-C4-C5 177°; C1-N2-C8-O9 4°; N2-C8-C10-C11 -147°; C8-C10-C11-C12 72°	0.08
3	C1-N2-C3-C4 -89°; N2-C3-C4-C5 173°; C1-N2-C8-O9 -176°; N2-C8-C10-C11 126°; C8-C10-C11-C12 -63°	0.39
4	C1-N2-C3-C4 94°; N2-C3-C4-C5 -60°; C1-N2-C8-O9 174°; N2-C8-C10-C11 167°; C8-C10-C11-C12 -76°	0.90
5	C1-N2-C3-C4 -98°; N2-C3-C4-C5 179°; C1-N2-C8-O9 -169°; N2-C8-C10-C11 179°; C8-C10-C11-C12 -179°	1.10

**CCCN(C=O)Cc1ccc(Cl)cc1**

conformer	shape	ΔE (kcal/mol)
1	C1-C2-C3-N4 62°; C2-C3-N4-C5 -103°; C3-N4-C5-O6 176°; C3-N4-C7-C8 -84°; N4-C7-C8-C9 -59°	0.00
2	C1-C2-C3-N4 62°; C2-C3-N4-C5 -112°; C3-N4-C5-O6 -175°; C3-N4-C7-C8 75°; N4-C7-C8-C9 70°	0.20
3	C1-C2-C3-N4 178°; C2-C3-N4-C5 110°; C3-N4-C5-O6 175°; C3-N4-C7-C8 -75°; N4-C7-C8-C9 111°	0.52
4	C1-C2-C3-N4 178°; C2-C3-N4-C5 -100°; C3-N4-C5-O6 176°; C3-N4-C7-C8 -81°; N4-C7-C8-C9 -57°	0.73
5	C1-C2-C3-N4 61°; C2-C3-N4-C5 -105°; C3-N4-C5-O6 1°; C3-N4-C7-C8 67°; N4-C7-C8-C9 41°	0.88

**N#C[C@H]1COCC[C@H]1NNC(F)(F)F**

conformer	shape	ΔE (kcal/mol)
1	C7-C8-N9-N10 174°; C8-N9-N10-C11 139°; N9-N10-C11-F12 174°; C2 on C3 axial; N9 on C8 equatorial	0.00
2	C7-C8-N9-N10 -174°; C8-N9-N10-C11 94°; N9-N10-C11-F12 -68°; C2 on C3 axial; N9 on C8 equatorial	0.78
3	C7-C8-N9-N10 -64°; C8-N9-N10-C11 -92°; N9-N10-C11-F12 70°; C2 on C3 equatorial; N9 on C8 axial	1.01
4	C7-C8-N9-N10 -63°; C8-N9-N10-C11 111°; N9-N10-C11-F12 48°; C2 on C3 axial; N9 on C8 equatorial	2.53
5	C7-C8-N9-N10 -68°; C8-N9-N10-C11 143°; N9-N10-C11-F12 -66°; C2 on C3 axial; N9 on C8 equatorial	3.60